# Acidities (calculated, gas phase, 298.15 K, machine-learned potential, ±2 kJ/mol)

## COCOC(=N)CB(O)O

ion formed          atom  deprotonation enthalpy (kJ/mol)
COCOC(=N)CB([O-])O  O     1464

## NCCCCCc1ccccc1

ion formed          atom  deprotonation enthalpy (kJ/mol)
[NH-]CCCCCc1ccccc1  N     1647

## C=Cc1cc(F)ccc1N

ion formed           atom  deprotonation enthalpy (kJ/mol)
C=Cc1cc(F)ccc1[NH-]  N     1508

## N#Cc1cccc(CN)n1

ion formed           atom  deprotonation enthalpy (kJ/mol)
N#Cc1cccc(C[NH-])n1  N     1589